Electron affinities of radicals (computed, isolated molecules, 298.15 K, ±0.5 kcal/mol):

radical	anion	electron affinity (kcal/mol)
CCCC([NH])(C#N)OC	CCCC([NH-])(C#N)OC	51.9
CN(C)C([NH])(C#N)CN	CN(C)C([NH-])(C#N)CN	49.2
CN(C)C(N)(C#N)C[NH]	CN(C)C(N)(C#N)C[NH-]	39.2
COC(=O)C(C)([NH])C#N	COC(=O)C(C)([NH-])C#N	48.0
COC(=O)[CH]C(N)C#N	COC(=O)[CH-]C(N)C#N	54.5
COC(=O)C[C](N)C#N	COC(=O)C[C-](N)C#N	25.5
COC(=O)CC([NH])C#N	COC(=O)CC([NH-])C#N	43.4
COC(C)([NH])C#N	COC(C)([NH-])C#N	50.8
COCC(C)([NH])C#N	COCC(C)([NH-])C#N	41.1
COCC([NH])(C#N)CF	COCC([NH-])(C#N)CF	47.1
COC[C](N)C#N	COC[C-](N)C#N	28.5
COCC([NH])C#N	COCC([NH-])C#N	39.5
CP(C)C(C)([NH])C#N	CP(C)C(C)([NH-])C#N	44.6
[CH2]S(=O)(=O)CC(N)C#N	[CH2-]S(=O)(=O)CC(N)C#N	65.1
CS(=O)(=O)[CH]C(N)C#N	CS(=O)(=O)[CH-]C(N)C#N	64.8
CS(=O)(=O)C[C](N)C#N	CS(=O)(=O)C[C-](N)C#N	39.2
CS(=O)(=O)CC([NH])C#N	CS(=O)(=O)CC([NH-])C#N	56.6
N#CC([NH])(C#N)CCl	N#CC([NH-])(C#N)CCl	67.5
N#CC([NH])(C=O)CCF	N#CC([NH-])(C=O)CCF	59.1